Computed reaction enthalpies from bond strengths (isolated molecules, 298.15 K, bond dissociation enthalpies in kJ/mol, from a machine-learned potential, ±2 kJ/mol):

N#CN1CCC(CO)CC1=O + bromine (BrBr) -> N#CN1CCC(Br)CC1=O + OCBr
Broken: C-C in N#CN1CCC(CO)CC1=O 360.0, Br-Br in bromine (BrBr) 192.5
Formed: C-Br in N#CN1CCC(Br)CC1=O 290.4, C-Br in OCBr 287.5
ΔH = 552.5 - 577.9 = -25.4 kJ/mol